Calculated bond dissociation enthalpy by substituent (gas phase, 298.15 K, from a machine-learned potential, ±0.6 kcal/mol)

substituent	molecule	product	bond dissociation enthalpy (kcal/mol)
carbamoyl	CS(=O)(=O)CCc1cccc(C(N)=O)c1	CS(=O)(=O)CCc1[c]c(C(N)=O)ccc1 + [H]	111.3
tert-butyl	CC(C)(C)c1cccc(CCS(C)(=O)=O)c1	CC(C)(C)c1[c]c(CCS(C)(=O)=O)ccc1 + [H]	111.5
dimethylamino	CN(C)c1cccc(CCS(C)(=O)=O)c1	CN(C)c1[c]c(CCS(C)(=O)=O)ccc1 + [H]	111.7
isopropyl	CC(C)c1cccc(CCS(C)(=O)=O)c1	CC(C)c1[c]c(CCS(C)(=O)=O)ccc1 + [H]	112.1
acetyl	CC(=O)c1cccc(CCS(C)(=O)=O)c1	CC(=O)c1[c]c(CCS(C)(=O)=O)ccc1 + [H]	112.1
aminomethyl	CS(=O)(=O)CCc1cccc(CN)c1	CS(=O)(=O)CCc1[c]c(CN)ccc1 + [H]	112.2
acetamido	CC(=O)Nc1cccc(CCS(C)(=O)=O)c1	CC(=O)Nc1[c]c(CCS(C)(=O)=O)ccc1 + [H]	112.3
cyclopropyl	CS(=O)(=O)CCc1cccc(C2CC2)c1	CS(=O)(=O)CCc1[c]c(C2CC2)ccc1 + [H]	112.4
hydroxymethyl	CS(=O)(=O)CCc1cccc(CO)c1	CS(=O)(=O)CCc1[c]c(CO)ccc1 + [H]	112.4
phenyl	CS(=O)(=O)CCc1cccc(-c2ccccc2)c1	CS(=O)(=O)CCc1[c]c(-c2ccccc2)ccc1 + [H]	112.6
ethyl	CCc1cccc(CCS(C)(=O)=O)c1	CCc1[c]c(CCS(C)(=O)=O)ccc1 + [H]	112.7
mercapto	CS(=O)(=O)CCc1cccc(S)c1	CS(=O)(=O)CCc1[c]c(S)ccc1 + [H]	112.9
vinyl	C=Cc1cccc(CCS(C)(=O)=O)c1	C=Cc1[c]c(CCS(C)(=O)=O)ccc1 + [H]	112.9
methylthio	CSc1cccc(CCS(C)(=O)=O)c1	CSc1[c]c(CCS(C)(=O)=O)ccc1 + [H]	113.0
methoxy	COc1cccc(CCS(C)(=O)=O)c1	COc1[c]c(CCS(C)(=O)=O)ccc1 + [H]	113.1
methoxycarbonyl	COC(=O)c1cccc(CCS(C)(=O)=O)c1	COC(=O)c1[c]c(CCS(C)(=O)=O)ccc1 + [H]	113.1
amino	CS(=O)(=O)CCc1cccc(N)c1	CS(=O)(=O)CCc1[c]c(N)ccc1 + [H]	113.3
methylsulfonyl	CS(=O)(=O)CCc1cccc(S(C)(=O)=O)c1	CS(=O)(=O)CCc1[c]c(S(C)(=O)=O)ccc1 + [H]	113.5
acetoxy	CC(=O)Oc1cccc(CCS(C)(=O)=O)c1	CC(=O)Oc1[c]c(CCS(C)(=O)=O)ccc1 + [H]	113.5
H	CS(=O)(=O)CCc1ccccc1	CS(=O)(=O)CCc1[c]cccc1 + [H]	113.6
bromo	CS(=O)(=O)CCc1cccc(Br)c1	CS(=O)(=O)CCc1[c]c(Br)ccc1 + [H]	113.7
ethynyl	C#Cc1cccc(CCS(C)(=O)=O)c1	C#Cc1[c]c(CCS(C)(=O)=O)ccc1 + [H]	113.7
carboxy	CS(=O)(=O)CCc1cccc(C(=O)O)c1	CS(=O)(=O)CCc1[c]c(C(=O)O)ccc1 + [H]	113.7
methyl	Cc1cccc(CCS(C)(=O)=O)c1	Cc1[c]c(CCS(C)(=O)=O)ccc1 + [H]	113.7
hydroxy	CS(=O)(=O)CCc1cccc(O)c1	CS(=O)(=O)CCc1[c]c(O)ccc1 + [H]	113.7
trifluoromethyl	CS(=O)(=O)CCc1cccc(C(F)(F)F)c1	CS(=O)(=O)CCc1[c]c(C(F)(F)F)ccc1 + [H]	113.8
chloro	CS(=O)(=O)CCc1cccc(Cl)c1	CS(=O)(=O)CCc1[c]c(Cl)ccc1 + [H]	114.1
cyano	CS(=O)(=O)CCc1cccc(C#N)c1	CS(=O)(=O)CCc1[c]c(C#N)ccc1 + [H]	114.2
formyl	CS(=O)(=O)CCc1cccc(C=O)c1	CS(=O)(=O)CCc1[c]c(C=O)ccc1 + [H]	114.5
fluoro	CS(=O)(=O)CCc1cccc(F)c1	CS(=O)(=O)CCc1[c]c(F)ccc1 + [H]	115.0
nitro	CS(=O)(=O)CCc1cccc([N+](=O)[O-])c1	CS(=O)(=O)CCc1[c]c([N+](=O)[O-])ccc1 + [H]	115.2

substituent	molecule	product	bond dissociation enthalpy (kcal/mol)
carbamoyl	NC(=O)c1ccc2cc(C(N)=O)oc2c1	NC(=O)c1[c]c2oc(C(N)=O)cc2cc1 + [H]	113.7
tert-butyl	CC(C)(C)c1ccc2cc(C(N)=O)oc2c1	CC(C)(C)c1[c]c2oc(C(N)=O)cc2cc1 + [H]	113.8
dimethylamino	CN(C)c1ccc2cc(C(N)=O)oc2c1	CN(C)c1[c]c2oc(C(N)=O)cc2cc1 + [H]	114.1
acetyl	CC(=O)c1ccc2cc(C(N)=O)oc2c1	CC(=O)c1[c]c2oc(C(N)=O)cc2cc1 + [H]	114.4
isopropyl	CC(C)c1ccc2cc(C(N)=O)oc2c1	CC(C)c1[c]c2oc(C(N)=O)cc2cc1 + [H]	114.6
methylthio	CSc1ccc2cc(C(N)=O)oc2c1	CSc1[c]c2oc(C(N)=O)cc2cc1 + [H]	114.7
cyclopropyl	NC(=O)c1cc2ccc(C3CC3)cc2o1	NC(=O)c1cc2ccc(C3CC3)[c]c2o1 + [H]	114.7
vinyl	C=Cc1ccc2cc(C(N)=O)oc2c1	C=Cc1[c]c2oc(C(N)=O)cc2cc1 + [H]	114.9
ethyl	CCc1ccc2cc(C(N)=O)oc2c1	CCc1[c]c2oc(C(N)=O)cc2cc1 + [H]	115.0
methyl	Cc1ccc2cc(C(N)=O)oc2c1	Cc1[c]c2oc(C(N)=O)cc2cc1 + [H]	115.0
aminomethyl	NCc1ccc2cc(C(N)=O)oc2c1	NCc1[c]c2oc(C(N)=O)cc2cc1 + [H]	115.0
H	NC(=O)c1cc2ccccc2o1	NC(=O)c1cc2ccc[c]c2o1 + [H]	115.1
phenyl	NC(=O)c1cc2ccc(-c3ccccc3)cc2o1	NC(=O)c1cc2ccc(-c3ccccc3)[c]c2o1 + [H]	115.1
hydroxymethyl	NC(=O)c1cc2ccc(CO)cc2o1	NC(=O)c1cc2ccc(CO)[c]c2o1 + [H]	115.1
acetoxy	CC(=O)Oc1ccc2cc(C(N)=O)oc2c1	CC(=O)Oc1[c]c2oc(C(N)=O)cc2cc1 + [H]	115.2
mercapto	NC(=O)c1cc2ccc(S)cc2o1	NC(=O)c1cc2ccc(S)[c]c2o1 + [H]	115.2
methoxy	COc1ccc2cc(C(N)=O)oc2c1	COc1[c]c2oc(C(N)=O)cc2cc1 + [H]	115.4
acetamido	CC(=O)Nc1ccc2cc(C(N)=O)oc2c1	CC(=O)Nc1[c]c2oc(C(N)=O)cc2cc1 + [H]	115.5
amino	NC(=O)c1cc2ccc(N)cc2o1	NC(=O)c1cc2ccc(N)[c]c2o1 + [H]	115.9
hydroxy	NC(=O)c1cc2ccc(O)cc2o1	NC(=O)c1cc2ccc(O)[c]c2o1 + [H]	116.1
methoxycarbonyl	COC(=O)c1ccc2cc(C(N)=O)oc2c1	COC(=O)c1[c]c2oc(C(N)=O)cc2cc1 + [H]	116.1
carboxy	NC(=O)c1cc2ccc(C(=O)O)cc2o1	NC(=O)c1cc2ccc(C(=O)O)[c]c2o1 + [H]	116.3
bromo	NC(=O)c1cc2ccc(Br)cc2o1	NC(=O)c1cc2ccc(Br)[c]c2o1 + [H]	116.4
ethynyl	C#Cc1ccc2cc(C(N)=O)oc2c1	C#Cc1[c]c2oc(C(N)=O)cc2cc1 + [H]	116.4
trifluoromethyl	NC(=O)c1cc2ccc(C(F)(F)F)cc2o1	NC(=O)c1cc2ccc(C(F)(F)F)[c]c2o1 + [H]	116.7
chloro	NC(=O)c1cc2ccc(Cl)cc2o1	NC(=O)c1cc2ccc(Cl)[c]c2o1 + [H]	116.9
cyano	N#Cc1ccc2cc(C(N)=O)oc2c1	N#Cc1[c]c2oc(C(N)=O)cc2cc1 + [H]	117.0
methylsulfonyl	CS(=O)(=O)c1ccc2cc(C(N)=O)oc2c1	CS(=O)(=O)c1[c]c2oc(C(N)=O)cc2cc1 + [H]	117.0
formyl	NC(=O)c1cc2ccc(C=O)cc2o1	NC(=O)c1cc2ccc(C=O)[c]c2o1 + [H]	117.5
fluoro	NC(=O)c1cc2ccc(F)cc2o1	NC(=O)c1cc2ccc(F)[c]c2o1 + [H]	117.8
nitro	NC(=O)c1cc2ccc([N+](=O)[O-])cc2o1	NC(=O)c1cc2ccc([N+](=O)[O-])[c]c2o1 + [H]	118.0